**Isomers (computed, isolated molecules, 298.15 K, machine-learned potential, ±1.6 kJ/mol)**

C6H14BrOP

| isomer | ΔH relative to the lowest isomer listed (kJ/mol) |
| --- | --- |
| CP(C)CC[C@H](Br)CO | 0 |
| COC[C@H](Br)CP(C)C | 49 |

C16H21NO6S

| isomer | ΔH relative to the lowest isomer listed (kJ/mol) |
| --- | --- |
| COC(=O)[C@]12C[C@H]1CC[C@@H]2COCS(=O)(=O)Nc1ccc(O)cc1 | 24 |
| COC(=O)[C@]12C[C@H]1CC[C@H]2COCS(=O)(=O)Nc1ccc(O)cc1 | 0 |